Geometry and vibrations, computed (isolated molecules, Å, at the energy minimum)

C=C[C@@H](S/C=C/Br)C(F)F, C6H7BrF2S

17
C=C[C@@H](S/C=C/Br)C(F)F C6H7BrF2S
S -1.351 0.139 0.787
H 2.300 -0.390 -0.757
H 0.068 -1.305 -0.535
C 0.538 0.703 -1.127
C -1.471 -0.577 -1.802
H -2.052 0.318 -2.028
H 0.836 0.934 1.570
H 0.110 1.648 -1.444
C 1.859 0.543 -1.082
C -0.433 -0.354 -0.719
H -0.901 -0.783 3.469
F -0.851 -0.981 -2.937
H 2.528 1.339 -1.374
C -0.007 0.337 1.891
C -0.084 -0.172 3.119
Br 1.239 0.162 4.413
F -2.328 -1.561 -1.442

Harmonic vibrations (cm^-1): 29, 49, 65, 89, 93, 154, 201, 240, 248, 281, 341, 394, 428, 500, 581, 645, 734, 775, 830, 843, 944, 952, 956, 1012, 1088, 1120, 1144, 1168, 1196, 1221, 1282, 1290, 1326, 1392, 1430, 1464, 1604, 1690, 3080, 3093, 3148, 3160, 3184, 3224, 3244
Zero-point energy: 310.6 kJ/mol
Entropy at 298.15 K (vibrations below 60 cm^-1 counted as 60): 464.8 J/(mol K)
Rotational constants (GHz): 1.851, 0.268, 0.243

C=C[C@@H](S/C=C\Br)C(F)F, C6H7BrF2S

17
C=C[C@@H](S/C=C\Br)C(F)F C6H7BrF2S
H -0.849 0.677 -1.505
H -1.033 2.225 0.818
C -0.435 -0.255 -1.869
H -0.272 -2.183 1.923
Br 0.200 -2.112 -3.895
C -0.062 -0.320 0.802
C -0.527 -0.543 -3.166
C 0.047 2.158 0.851
C 0.667 0.979 0.867
F 1.577 -1.467 2.059
H -1.011 0.102 -3.880
S 0.366 -1.269 -0.701
H -1.141 -0.159 0.805
H 1.748 0.919 0.901
F -0.122 -0.607 3.129
H 0.603 3.083 0.881
C 0.245 -1.226 1.980

Harmonic vibrations (cm^-1): 23, 55, 61, 79, 86, 138, 215, 228, 282, 370, 380, 402, 528, 538, 617, 650, 663, 758, 819, 841, 888, 898, 947, 1010, 1018, 1111, 1160, 1169, 1184, 1224, 1304, 1311, 1328, 1400, 1411, 1466, 1612, 1688, 3075, 3106, 3145, 3174, 3184, 3239, 3242
Zero-point energy: 311.2 kJ/mol
Entropy at 298.15 K (vibrations below 60 cm^-1 counted as 60): 461.9 J/(mol K)
Rotational constants (GHz): 1.816, 0.307, 0.276

CCCC(=O)OC(C)C, C7H14O2

23
CCCC(=O)OC(C)C C7H14O2
H 1.862 1.796 -1.805
C -1.877 -1.632 1.914
C 1.769 0.768 -2.155
H 1.791 0.794 -3.245
H -2.983 0.772 1.132
O -0.813 -0.438 0.177
C -2.093 0.874 1.753
C 0.184 0.365 -0.232
O 0.782 1.118 0.495
H -1.571 1.790 1.486
H -2.406 0.947 2.794
H -1.209 -2.475 1.752
C 0.423 0.216 -1.713
H -0.397 0.740 -2.208
H 3.887 0.344 -1.981
H 2.952 -0.067 -0.548
H -0.281 -0.203 2.150
H -2.178 -1.623 2.960
C -1.194 -0.329 1.569
H 0.317 -0.838 -1.975
H 2.865 -1.091 -1.984
C 2.936 -0.060 -1.636
H -2.766 -1.768 1.299

Harmonic vibrations (cm^-1): 29, 70, 102, 131, 149, 218, 220, 261, 292, 302, 369, 410, 445, 498, 595, 667, 801, 842, 889, 907, 922, 940, 961, 982, 1072, 1109, 1134, 1152, 1182, 1214, 1230, 1260, 1308, 1368, 1380, 1386, 1414, 1414, 1421, 1426, 1468, 1490, 1491, 1495, 1504, 1508, 1518, 1520, 1786, 3037, 3044, 3045, 3048, 3055, 3086, 3089, 3099, 3115, 3120, 3126, 3130, 3135, 3142
Zero-point energy: 535.5 kJ/mol
Entropy at 298.15 K (vibrations below 60 cm^-1 counted as 60): 427.3 J/(mol K)
Rotational constants (GHz): 3.668, 0.768, 0.734

C#CC/C=C/OCN(C)C, C8H13NO

23
C#CC/C=C/OCN(C)C C8H13NO
H -0.491 -3.465 -1.189
H 0.848 1.852 2.370
H -1.705 -0.740 -0.393
H -0.645 1.276 -0.841
C -2.129 -3.487 0.115
C -0.011 1.123 0.035
C -2.765 -3.987 1.009
N 0.676 2.321 0.345
H 0.819 2.905 -1.653
H 2.336 1.567 1.447
C -1.365 -2.853 -0.962
C 0.368 -1.136 -0.558
H 1.823 3.221 1.829
H -0.621 0.816 0.887
C -0.928 -1.457 -0.611
C 1.452 2.841 -0.769
H -1.983 -2.842 -1.861
C 1.470 2.228 1.559
H 2.320 2.217 -1.006
H 1.136 -1.871 -0.766
H -3.321 -4.434 1.794
O 0.916 0.062 -0.262
H 1.801 3.842 -0.522

Harmonic vibrations (cm^-1): 36, 46, 88, 127, 146, 199, 228, 234, 251, 314, 323, 348, 404, 460, 473, 560, 641, 650, 674, 803, 869, 913, 941, 951, 964, 1062, 1077, 1110, 1118, 1124, 1181, 1205, 1237, 1249, 1306, 1342, 1356, 1367, 1381, 1416, 1445, 1471, 1476, 1489, 1502, 1514, 1520, 1530, 1707, 2174, 2996, 2998, 3025, 3036, 3080, 3082, 3084, 3084, 3124, 3126, 3179, 3204, 3465
Zero-point energy: 517.3 kJ/mol
Entropy at 298.15 K (vibrations below 60 cm^-1 counted as 60): 445.6 J/(mol K)
Rotational constants (GHz): 3.641, 0.466, 0.441

CN(C)CC(=O)N(C)CC#N, C7H13N3O

24
CN(C)CC(=O)N(C)CC#N C7H13N3O
C -2.806 0.473 0.059
N 0.750 -1.285 -0.116
H -0.875 3.043 -1.494
N -3.747 0.436 0.730
H -1.858 0.870 -1.762
H 1.398 -2.940 1.054
H -1.161 -0.473 -0.862
C 0.388 -0.475 1.039
H -0.582 -0.814 1.411
C 0.700 -2.694 0.240
H 0.958 -3.296 -0.628
H -1.735 3.159 0.055
H -0.307 -2.958 0.560
C 2.080 -0.932 -0.592
C -0.810 2.837 -0.427
H 2.319 -1.535 -1.466
O 1.046 1.802 1.300
H 2.849 -1.101 0.175
H 1.115 -0.570 1.854
H 2.109 0.118 -0.878
C -1.584 0.525 -0.765
C 0.316 1.013 0.727
N -0.589 1.417 -0.219
H 0.023 3.379 0.005

Harmonic vibrations (cm^-1): 42, 60, 67, 95, 110, 124, 184, 254, 262, 273, 309, 341, 355, 389, 412, 430, 479, 518, 634, 724, 788, 885, 910, 974, 1003, 1034, 1068, 1071, 1124, 1146, 1161, 1190, 1211, 1269, 1301, 1306, 1319, 1378, 1387, 1438, 1447, 1468, 1474, 1493, 1495, 1500, 1507, 1510, 1512, 1520, 1532, 1738, 2289, 2960, 2967, 2996, 3031, 3061, 3064, 3079, 3088, 3099, 3115, 3126, 3133, 3179
Zero-point energy: 534.8 kJ/mol
Entropy at 298.15 K (vibrations below 60 cm^-1 counted as 60): 467.4 J/(mol K)
Rotational constants (GHz): 1.415, 0.825, 0.624

CCCCCCCC(F)(F)F, C8H15F3

26
CCCCCCCC(F)(F)F C8H15F3
C 3.605 -1.514 -1.750
H -1.024 1.280 1.969
F -4.263 1.783 1.530
C 2.418 -1.471 -0.800
H -1.847 2.382 0.881
H 2.313 0.671 -0.701
H 4.156 -2.450 -1.664
H 0.403 2.040 0.071
H 2.763 -1.601 0.229
H 1.287 -0.036 -1.930
H 4.298 -0.698 -1.542
F -3.334 0.488 2.979
C 0.454 -0.099 0.049
C -2.543 0.361 0.761
H -2.193 -0.656 0.929
H -2.939 0.415 -0.254
H -0.712 1.320 -1.069
C -0.304 1.218 -0.058
H 0.807 -0.228 1.077
C -3.701 0.577 1.692
H 1.748 -2.309 -1.009
H -0.214 -0.939 -0.157
H 3.277 -1.413 -2.785
C -1.428 1.379 0.960
F -4.665 -0.333 1.496
C 1.640 -0.168 -0.903

Harmonic vibrations (cm^-1): 27, 42, 51, 104, 108, 133, 152, 168, 240, 250, 330, 365, 382, 411, 496, 544, 559, 668, 734, 751, 781, 836, 865, 908, 932, 948, 1020, 1043, 1060, 1088, 1098, 1108, 1141, 1183, 1203, 1240, 1260, 1286, 1290, 1307, 1337, 1338, 1341, 1361, 1370, 1402, 1416, 1420, 1431, 1486, 1490, 1491, 1500, 1508, 1510, 1510, 1519, 3009, 3014, 3023, 3028, 3035, 3039, 3045, 3054, 3067, 3069, 3079, 3094, 3108, 3115, 3128
Zero-point energy: 588.8 kJ/mol
Entropy at 298.15 K (vibrations below 60 cm^-1 counted as 60): 474.0 J/(mol K)
Rotational constants (GHz): 2.920, 0.298, 0.289